Heats of reaction, calculated (gas phase, 298.15 K, ±0.7 kcal/mol):

reaction: reaction enthalpy (kcal/mol)
- CC(Cc1ccco1)OC(=O)CC1CC1 + chlorine (ClCl) ⇌ CC(Cc1cc(Cl)co1)OC(=O)CC1CC1 + hydrogen chloride (Cl): -26.8
- CC(=O)c1cccc(CCC(C)C)c1 + chlorine (ClCl) ⇌ CC(=O)c1cccc(CCC(C)(C)Cl)c1 + hydrogen chloride (Cl): -33.7
- C=CCNC(=O)OCC(N)=O + hydrogen chloride (Cl) ⇌ CC(Cl)CNC(=O)OCC(N)=O: -18.4
- COC(O)(S)C[N+](=O)[O-] + chlorine (ClCl) ⇌ COC(O)(S)C(Cl)[N+](=O)[O-] + hydrogen chloride (Cl): -22.5
- CSCC(C)[N+](=O)[O-] + methane (C) ⇌ CC(C)[N+](=O)[O-] + dimethyl sulfide (CSC): 2.5
- FC(F)(F)C1CCN(Br)C1 + chlorine (ClCl) ⇌ FC(F)(F)C1(Cl)CCN(Br)C1 + hydrogen chloride (Cl): -25.0